Calculated positions (Å), displacements from the relaxed shape (Å), forces (eV/Å, ±0.009) and work on the way back, half of force times distance (eV), distorted molecules. Atoms in the order of the SMILES, hydrogens last

# FC(F)(F)c1ccc(/C=N/CC2CC2)cc1

Positions:
F1 -5.576 1.028 -1.028
C2 -4.625 1.965 -0.938
F3 -5.090 2.930 -0.140
F4 -4.494 2.499 -2.162
C5 -3.329 1.395 -0.445
C6 -2.917 0.146 -0.908
C7 -1.707 -0.379 -0.492
C8 -0.896 0.342 0.391
C9 0.393 -0.194 0.852
N10 0.835 -1.324 0.478
C11 2.133 -1.725 0.986
C12 3.120 -1.857 -0.141
C13 3.813 -0.620 -0.630
C14 4.577 -1.654 0.155
C15 -1.317 1.590 0.844
C16 -2.468 1.929 0.358
H17 -3.550 -0.410 -1.585
H18 -1.370 -1.346 -0.834
H19 0.956 0.443 1.547
H20 2.521 -1.006 1.723
H21 2.012 -2.688 1.486
H22 2.868 -2.600 -0.885
H23 3.573 0.310 -0.134
H24 4.017 -0.532 -1.685
H25 4.848 -1.409 1.171
H26 5.294 -2.264 -0.372
H27 -0.691 2.147 1.530
H28 -2.859 3.088 0.784

Displacements:
F1 0.000 0.000 0.000
C2 0.000 0.000 0.000
F3 0.000 0.000 0.000
F4 0.000 0.000 0.000
C5 0.000 0.000 0.000
C6 0.000 0.000 0.000
C7 0.000 0.000 0.000
C8 0.000 0.000 0.000
C9 0.000 0.000 0.000
N10 0.000 0.000 0.000
C11 0.000 0.000 0.000
C12 0.000 0.000 0.000
C13 0.000 0.000 0.000
C14 0.000 0.000 0.000
C15 0.000 0.000 0.000
C16 0.065 -0.193 -0.071
H17 0.000 0.000 0.000
H18 0.000 0.000 0.000
H19 0.000 0.000 0.000
H20 0.000 0.000 0.000
H21 0.000 0.000 0.000
H22 0.000 0.000 0.000
H23 0.000 0.000 0.000
H24 0.000 0.000 0.000
H25 0.000 0.000 0.000
H26 0.000 0.000 0.000
H27 0.000 0.000 0.000
H28 0.000 0.000 0.000

Forces:
F1 0.171 0.017 0.033
C2 0.000 0.382 0.249
F3 0.025 -0.061 -0.035
F4 0.051 -0.066 0.047
C5 -1.879 -3.575 -3.100
C6 -0.412 -0.717 -0.638
C7 -0.002 -0.006 -0.002
C8 0.788 -0.528 0.160
C9 0.006 -0.077 -0.034
N10 0.052 -0.037 0.001
C11 0.003 0.000 0.032
C12 0.006 0.013 -0.016
C13 -0.011 -0.015 0.038
C14 -0.016 0.005 -0.030
C15 4.052 -2.978 0.727
C16 -3.606 10.776 3.931
H17 0.052 -0.122 -0.040
H18 0.001 0.001 -0.001
H19 -0.002 -0.008 -0.008
H20 -0.005 -0.013 -0.016
H21 0.001 0.005 -0.002
H22 -0.003 0.007 0.007
H23 0.008 -0.011 -0.005
H24 0.004 0.004 -0.020
H25 0.015 0.001 0.015
H26 0.000 -0.001 0.005
H27 -0.352 0.184 -0.110
H28 1.053 -3.183 -1.187

Work:
F1 0.000
C2 0.000
F3 0.000
F4 0.000
C5 0.000
C6 0.000
C7 0.000
C8 0.000
C9 0.000
N10 0.000
C11 0.000
C12 0.000
C13 0.000
C14 0.000
C15 0.000
C16 1.297
H17 0.000
H18 0.000
H19 0.000
H20 0.000
H21 0.000
H22 0.000
H23 0.000
H24 0.000
H25 0.000
H26 0.000
H27 0.000
H28 0.000

Sum of the work: 1.297 eV. Energy above the relaxed shape: 1.418 eV

# CC#C/C=C/C=N/COC

Positions:
C1 -4.247 3.169 0.970
C2 -2.982 2.583 0.616
C3 -1.952 1.895 0.382
C4 -0.747 1.236 0.003
C5 -0.358 0.171 0.682
C6 0.881 -0.540 0.291
N7 1.233 -1.588 0.880
C8 2.527 -2.172 0.424
O9 3.163 -1.634 -0.788
C10 2.670 -2.163 -1.891
H11 -4.937 2.593 1.414
H12 -4.022 4.042 1.674
H13 -4.690 3.640 0.027
H14 -0.194 1.675 -0.747
H15 -0.875 -0.318 1.535
H16 1.458 -0.184 -0.532
H17 3.235 -2.061 1.224
H18 2.419 -3.207 0.279
H19 3.157 -1.771 -2.737
H20 1.568 -1.999 -1.994
H21 2.690 -3.232 -1.864

Displacements:
C1 -0.032 -0.058 -0.010
C2 0.005 0.070 -0.032
C3 0.017 -0.022 -0.003
C4 0.023 0.002 -0.044
C5 -0.025 0.045 0.010
C6 -0.020 -0.011 0.017
N7 -0.065 -0.003 0.012
C8 -0.017 0.013 -0.020
O9 0.020 0.030 -0.073
C10 0.075 0.046 0.010
H11 -0.001 0.037 -0.028
H12 -0.011 0.003 -0.003
H13 -0.023 -0.012 -0.058
H14 -0.010 0.029 0.021
H15 0.014 -0.005 0.046
H16 -0.011 -0.106 0.011
H17 -0.024 -0.015 -0.031
H18 0.059 0.050 -0.045
H19 0.043 -0.027 -0.003
H20 0.042 0.007 -0.007
H21 -0.061 0.058 0.073

Forces:
C1 1.952 4.877 -1.911
C2 3.562 -3.266 -0.660
C3 -3.362 2.639 0.417
C4 -2.236 0.331 1.885
C5 1.476 -2.241 0.570
C6 -1.361 1.070 -0.078
N7 1.770 -1.654 0.211
C8 -0.013 1.607 -0.695
O9 0.669 1.353 4.708
C10 -3.365 -1.408 -1.758
H11 -2.162 -2.435 1.454
H12 -0.470 -0.989 -0.857
H13 0.379 -0.583 1.292
H14 1.248 0.600 -1.628
H15 0.079 0.764 -0.779
H16 0.347 0.672 -0.635
H17 0.322 0.432 0.292
H18 -0.534 -1.432 -0.303
H19 0.644 0.346 -1.029
H20 0.466 0.388 -0.188
H21 0.593 -1.070 -0.309

Work:
C1 0.163
C2 0.095
C3 0.058
C4 0.067
C5 0.066
C6 -0.007
N7 0.054
C8 -0.018
O9 0.145
C10 0.167
H11 0.064
H12 -0.002
H13 0.038
H14 0.015
H15 0.019
H16 0.041
H17 0.012
H18 0.045
H19 -0.011
H20 -0.012
H21 0.060

Sum of the work: 1.060 eV. Energy above the relaxed shape: 1.044 eV

# C#CCC/N=C/CC=C

Positions:
C1 -1.420 2.223 -0.694
C2 -2.036 1.468 -0.052
C3 -2.646 0.330 0.632
C4 -2.043 -0.990 0.338
N5 -0.710 -1.010 0.872
C6 0.245 -1.050 0.013
C7 1.671 -0.908 0.414
C8 2.295 0.332 -0.002
C9 3.315 0.519 -0.844
H10 -0.870 3.103 -1.211
H11 -2.594 0.492 1.683
H12 -3.682 0.296 0.238
H13 -2.077 -1.201 -0.751
H14 -2.611 -1.853 0.726
H15 0.095 -1.018 -0.983
H16 1.715 -1.055 1.405
H17 2.245 -1.764 -0.112
H18 1.878 1.189 0.503
H19 3.813 -0.399 -1.332
H20 3.754 1.428 -1.045

Displacements:
C1 0.022 -0.064 -0.019
C2 -0.017 0.052 0.022
C3 0.039 0.010 0.007
C4 -0.003 0.041 0.035
N5 -0.016 0.054 0.033
C6 -0.010 -0.020 0.015
C7 -0.019 0.063 -0.013
C8 -0.003 -0.014 -0.042
C9 0.018 0.035 -0.016
H10 0.073 0.039 -0.012
H11 0.040 0.003 -0.018
H12 0.055 0.001 -0.104
H13 -0.017 -0.005 0.029
H14 0.010 -0.037 -0.062
H15 0.032 -0.013 0.098
H16 -0.008 0.057 -0.102
H17 -0.002 0.017 -0.061
H18 0.019 -0.035 0.002
H19 0.065 -0.023 -0.027
H20 0.059 -0.029 0.033

Forces:
C1 3.653 5.629 -3.603
C2 -1.608 -3.576 2.177
C3 -1.711 0.816 -0.936
C4 0.398 -1.659 -1.350
N5 1.295 -0.462 -0.566
C6 -0.148 0.907 3.733
C7 0.579 -2.809 -3.980
C8 0.501 1.804 -0.124
C9 -0.038 -3.909 -0.252
H10 -1.397 -2.337 1.222
H11 -0.412 0.194 0.887
H12 0.223 0.042 0.798
H13 0.271 0.393 0.149
H14 0.023 0.690 0.505
H15 -0.929 -0.157 -3.549
H16 0.382 -0.413 3.680
H17 -0.771 1.009 0.861
H18 -0.058 0.445 -0.060
H19 -0.884 1.518 0.727
H20 0.630 1.875 -0.323

Work:
C1 0.106
C2 0.055
C3 0.033
C4 0.058
N5 0.032
C6 -0.020
C7 0.068
C8 0.011
C9 0.067
H10 0.104
H11 0.016
H12 0.035
H13 0.001
H14 0.028
H15 0.188
H16 0.201
H17 0.017
H18 0.008
H19 0.056
H20 0.014

Sum of the work: 1.079 eV. Energy above the relaxed shape: 1.076 eV

# C=C/C=C(\C=O)c1ccc(C)cc1

Positions:
C1 -4.163 1.168 1.567
C2 -3.635 0.722 0.452
C3 -2.193 0.525 0.386
C4 -1.262 -0.049 -0.499
C5 -2.106 -0.257 -1.846
O6 -1.442 -0.637 -2.834
C7 0.086 -0.087 -0.429
C8 0.770 0.723 0.357
C9 2.192 0.743 0.510
C10 2.840 -0.320 0.166
C11 4.299 -0.200 0.403
C12 2.234 -1.351 -0.713
C13 0.743 -1.284 -0.969
H14 -5.285 1.194 1.601
H15 -3.662 1.226 2.505
H16 -4.202 0.439 -0.598
H17 -1.843 0.631 1.501
H18 -3.142 -0.199 -1.890
H19 0.176 1.723 0.588
H20 2.525 1.446 1.043
H21 4.970 -0.054 -0.672
H22 4.595 -1.568 0.575
H23 4.521 0.254 1.199
H24 2.791 -2.181 -0.983
H25 0.354 -1.891 -1.394

Displacements:
C1 0.123 0.163 0.015
C2 -0.003 0.105 0.004
C3 0.006 0.129 -0.071
C4 0.138 -0.046 0.067
C5 -0.128 0.054 0.044
O6 -0.110 0.010 0.026
C7 0.026 0.032 -0.056
C8 0.021 -0.125 -0.005
C9 0.076 0.008 -0.077
C10 0.003 0.025 0.082
C11 -0.019 0.260 0.102
C12 0.087 -0.044 -0.058
C13 -0.041 -0.088 -0.078
H14 0.067 0.022 0.057
H15 0.098 0.062 0.021
H16 -0.009 -0.033 -0.134
H17 -0.121 0.058 0.086
H18 -0.070 0.022 0.080
H19 -0.038 0.015 -0.155
H20 -0.102 -0.054 -0.112
H21 0.105 0.064 -0.095
H22 -0.013 -0.075 0.089
H23 -0.118 0.112 0.050
H24 0.105 -0.024 0.070
H25 0.075 0.060 0.079

Forces:
C1 -3.635 -0.455 0.504
C2 0.709 -1.404 -4.928
C3 2.725 -1.244 3.327
C4 -10.094 2.495 -1.789
C5 6.918 -1.974 -0.639
O6 -1.940 0.838 1.245
C7 2.990 -5.193 -1.240
C8 0.694 5.878 0.931
C9 -7.830 -2.575 -1.721
C10 2.407 -3.482 -3.862
C11 0.877 -9.632 -8.971
C12 -4.618 2.849 1.865
C13 13.159 14.702 10.511
H14 1.225 0.349 0.153
H15 0.590 0.367 0.246
H16 0.751 1.181 3.284
H17 0.029 0.201 -2.084
H18 -1.825 0.352 0.102
H19 1.381 -2.134 0.106
H20 3.037 5.367 3.830
H21 -1.882 0.168 3.393
H22 -0.274 3.989 -0.098
H23 2.238 3.831 5.828
H24 0.951 -1.424 -0.628
H25 -8.582 -13.052 -9.367

Work:
C1 0.257
C2 0.085
C3 0.190
C4 0.814
C5 0.510
O6 -0.127
C7 0.009
C8 0.362
C9 0.242
C10 0.198
C11 1.718
C12 0.318
C13 1.327
H14 -0.049
H15 -0.043
H16 0.243
H17 0.086
H18 -0.072
H19 0.050
H20 0.514
H21 0.255
H22 0.152
H23 -0.228
H24 -0.045
H25 1.083

Sum of the work: 7.849 eV. Energy above the relaxed shape: 7.627 eV

# CC(C)CC=C=CCF

Positions:
C1 -1.530 1.427 -0.646
C2 -0.049 1.653 -0.916
C3 0.362 3.067 -0.526
C4 0.815 0.630 -0.173
C5 0.604 -0.775 -0.664
C6 0.100 -1.742 0.058
C7 -0.395 -2.708 0.790
C8 0.149 -3.702 1.630
F9 0.159 -3.508 2.944
H10 -2.140 2.127 -1.217
H11 -1.836 0.416 -0.909
H12 -1.746 1.580 0.413
H13 0.133 1.524 -1.989
H14 0.225 3.219 0.546
H15 1.409 3.256 -0.761
H16 -0.243 3.808 -1.048
H17 1.867 0.894 -0.304
H18 0.599 0.679 0.897
H19 0.864 -0.985 -1.698
H20 -1.466 -2.867 0.829
H21 0.284 -4.671 1.322
H22 1.518 -3.393 1.461

Displacements:
C1 0.000 0.000 0.000
C2 0.000 0.000 0.000
C3 0.000 0.000 0.000
C4 0.000 0.000 0.000
C5 0.000 0.000 0.000
C6 0.000 0.000 0.000
C7 0.000 0.000 0.000
C8 -0.315 -0.071 0.040
F9 0.000 0.000 0.000
H10 0.000 0.000 0.000
H11 0.000 0.000 0.000
H12 0.000 0.000 0.000
H13 0.000 0.000 0.000
H14 0.000 0.000 0.000
H15 0.000 0.000 0.000
H16 0.000 0.000 0.000
H17 0.000 0.000 0.000
H18 0.000 0.000 0.000
H19 0.000 0.000 0.000
H20 0.000 0.000 0.000
H21 0.000 0.000 0.000
H22 0.000 0.000 0.000

Forces:
C1 -0.009 0.029 -0.008
C2 0.001 -0.009 -0.029
C3 -0.014 0.001 0.022
C4 -0.025 0.000 0.032
C5 -0.033 -0.057 -0.021
C6 0.386 -0.347 0.342
C7 -3.225 0.859 -0.735
C8 9.461 2.384 -0.362
F9 -1.865 -0.101 1.953
H10 0.011 -0.005 0.014
H11 -0.003 -0.012 -0.001
H12 -0.002 -0.009 0.003
H13 -0.006 0.007 0.003
H14 -0.001 -0.001 -0.011
H15 0.011 0.003 -0.001
H16 0.007 -0.005 0.000
H17 0.008 -0.019 -0.003
H18 -0.001 0.006 -0.007
H19 -0.015 -0.009 0.026
H20 -0.668 0.795 -0.649
H21 -1.045 -2.512 -0.393
H22 -2.974 -1.000 -0.175

Work:
C1 0.000
C2 0.000
C3 0.000
C4 0.000
C5 0.000
C6 0.000
C7 0.000
C8 1.582
F9 0.000
H10 0.000
H11 0.000
H12 0.000
H13 0.000
H14 0.000
H15 0.000
H16 0.000
H17 0.000
H18 0.000
H19 0.000
H20 0.000
H21 0.000
H22 0.000

Sum of the work: 1.582 eV. Energy above the relaxed shape: 2.059 eV